**Effects of one substituent, calculated (isolated molecules, 298.15 K, ±0.5 kcal/mol)**

**Bond dissociation enthalpy**

| substituent | molecule | product | bond dissociation enthalpy (kcal/mol) |
| --- | --- | --- | --- |
| propynyl | CC#CCC(=O)CN(C)C | [CH2]C#CC + CN(C)C[C]=O | 70.0 |
| ethynyl | C#CCC(=O)CN(C)C | C#C[CH2] + CN(C)C[C]=O | 70.2 |
| dimethylamino | CN(C)CC(=O)CN(C)C | [CH2]N(C)C + CN(C)C[C]=O | 72.9 |
| formyl | CN(C)CC(=O)CC=O | CN(C)C[C]=O + [CH2]C=O | 75.4 |
| methylthio | CSCC(=O)CN(C)C | [CH2]SC + CN(C)C[C]=O | 75.5 |
| acetyl | CC(=O)CC(=O)CN(C)C | [CH2]C(C)=O + CN(C)C[C]=O | 77.5 |
| carboxy | CN(C)CC(=O)CC(=O)O | CN(C)C[C]=O + [CH2]C(=O)O | 78.5 |
| bromo | CN(C)CC(=O)CBr | CN(C)C[C]=O + [CH2]Br | 80.3 |
| fluoro | CN(C)CC(=O)CF | CN(C)C[C]=O + [CH2]F | 80.5 |
| hydroxy | CN(C)CC(=O)CO | CN(C)C[C]=O + [CH2]O | 81.2 |
| isopropyl | CC(C)CC(=O)CN(C)C | [CH2]C(C)C + CN(C)C[C]=O | 82.8 |
| benzyl | CN(C)CC(=O)CCc1ccccc1 | CN(C)C[C]=O + [CH2]Cc1ccccc1 | 84.5 |

| substituent | molecule | product | bond dissociation enthalpy (kcal/mol) |
| --- | --- | --- | --- |
| ethyl | CCc1cccc(NC(=O)CC(=O)OC)c1 | CCc1c[c]ccc1 + COC(=O)CC([NH])=O | 113.1 |
| bromo | COC(=O)CC(=O)Nc1cccc(Br)c1 | COC(=O)CC([NH])=O + Brc1c[c]ccc1 | 113.1 |
| chloro | COC(=O)CC(=O)Nc1cccc(Cl)c1 | COC(=O)CC([NH])=O + Clc1c[c]ccc1 | 113.1 |
| isopropyl | COC(=O)CC(=O)Nc1cccc(C(C)C)c1 | COC(=O)CC([NH])=O + CC(C)c1c[c]ccc1 | 113.2 |
| ethynyl | C#Cc1cccc(NC(=O)CC(=O)OC)c1 | C#Cc1c[c]ccc1 + COC(=O)CC([NH])=O | 113.2 |
| tert-butyl | COC(=O)CC(=O)Nc1cccc(C(C)(C)C)c1 | COC(=O)CC([NH])=O + CC(C)(C)c1c[c]ccc1 | 113.2 |
| vinyl | C=Cc1cccc(NC(=O)CC(=O)OC)c1 | C=Cc1c[c]ccc1 + COC(=O)CC([NH])=O | 113.3 |
| mercapto | COC(=O)CC(=O)Nc1cccc(S)c1 | COC(=O)CC([NH])=O + Sc1c[c]ccc1 | 113.4 |
| amino | COC(=O)CC(=O)Nc1cccc(N)c1 | COC(=O)CC([NH])=O + Nc1c[c]ccc1 | 113.4 |
| acetyl | COC(=O)CC(=O)Nc1cccc(C(C)=O)c1 | COC(=O)CC([NH])=O + CC(=O)c1c[c]ccc1 | 113.6 |
| methylthio | COC(=O)CC(=O)Nc1cccc(SC)c1 | COC(=O)CC([NH])=O + CSc1c[c]ccc1 | 113.7 |
| cyano | COC(=O)CC(=O)Nc1cccc(C#N)c1 | COC(=O)CC([NH])=O + N#Cc1c[c]ccc1 | 113.8 |

**Deprotonation enthalpy**

| substituent | molecule | product | deprotonation enthalpy (kcal/mol) |
| --- | --- | --- | --- |
| methylsulfonyl | CS(=O)(=O)c1ccc(C(=O)O)[nH]1 | CS(=O)(=O)c1ccc(C(=O)O)[n-]1 | 322.1 |
| methoxycarbonyl | COC(=O)c1ccc(C(=O)O)[nH]1 | COC(=O)c1ccc(C(=O)O)[n-]1 | 332.1 |
| carbamoyl | NC(=O)c1ccc(C(=O)O)[nH]1 | NC(=O)c1ccc(C(=O)O)[n-]1 | 334.7 |
| benzyl | O=C(O)c1ccc(Cc2ccccc2)[nH]1 | O=C(O)c1ccc(Cc2ccccc2)[n-]1 | 336.8 |
| fluoro | O=C(O)c1ccc(F)[nH]1 | O=C(O)c1ccc(F)[n-]1 | 336.8 |
| H | O=C(O)c1ccc[nH]1 | O=C(O)c1ccc[n-]1 | 338.0 |
| dimethylamino | CN(C)c1ccc(C(=O)O)[nH]1 | CN(C)c1ccc(C(=O)O)[n-]1 | 338.0 |
| isopropyl | CC(C)c1ccc(C(=O)O)[nH]1 | CC(C)c1ccc(C(=O)O)[n-]1 | 338.6 |
| acetamido | CC(=O)Nc1ccc(C(=O)O)[nH]1 | CC(=O)Nc1ccc(C(=O)O)[n-]1 | 339.2 |
| ethyl | CCc1ccc(C(=O)O)[nH]1 | CCc1ccc(C(=O)O)[n-]1 | 339.3 |
| cyclopropyl | O=C(O)c1ccc(C2CC2)[nH]1 | O=C(O)c1ccc(C2CC2)[n-]1 | 339.6 |